Bond dissociation enthalpy by substituent, calculated (gas phase, 298.15 K, from a machine-learned potential, ±0.6 kcal/mol):

substituent      molecule                    product                             bond dissociation enthalpy (kcal/mol)
methylthio       CSC(O)NC(=O)c1ccccc1        CSC(O)NC(=O)c1[c]cccc1 + [H]        111.0
hydroxy          O=C(NC(O)O)c1ccccc1         O=C(NC(O)O)c1[c]cccc1 + [H]         111.0
formyl           O=CC(O)NC(=O)c1ccccc1       O=CC(O)NC(=O)c1[c]cccc1 + [H]       111.4
ethyl            CCC(O)NC(=O)c1ccccc1        CCC(O)NC(=O)c1[c]cccc1 + [H]        111.4
trifluoromethyl  O=C(NC(O)C(F)(F)F)c1ccccc1  O=C(NC(O)C(F)(F)F)c1[c]cccc1 + [H]  111.6